## Calculated bond strengths (gas phase, 298.15 K, machine-learned potential, ±0.02 eV)

### C=C=CCC(F)F

| bond | radicals formed | bond dissociation enthalpy (eV) |
| --- | --- | --- |
| C-C | [CH]=C=C + [CH2]C(F)F | 3.547 |
| C-C | [CH2]C=C=C + F[CH]F | 3.597 |
| C-F | C=C=CC[CH]F + [F] | 5.276 |
| C-H | [CH]=C=CCC(F)F + [H] | 3.918 |
| C-H | C=C=[C]CC(F)F + [H] | 3.879 |
| C-H | C=C=C[CH]C(F)F + [H] | 3.886 |
| C-H | C=C=CC[C](F)F + [H] | 4.413 |

### C=CCC(C)C(F)(F)F

| bond | radicals formed | bond dissociation enthalpy (eV) |
| --- | --- | --- |
| C-C | [CH]=C + [CH2]C(C)C(F)(F)F | 4.392 |
| C-C | [CH2]C=C + C[CH]C(F)(F)F | 3.287 |
| C-C | C=CC[CH]C(F)(F)F + [CH3] | 3.987 |
| C-C | C=CC[CH]C + F[C](F)F | 4.359 |
| C-F | C=CCC(C)[C](F)F + [F] | 5.542 |
| C-H | [CH]=CCC(C)C(F)(F)F + [H] | 4.830 |
| C-H | C=[C]CC(C)C(F)(F)F + [H] | 4.688 |
| C-H | C=C[CH]C(C)C(F)(F)F + [H] | 3.727 |
| C-H | C=CC[C](C)C(F)(F)F + [H] | 4.318 |
| C-H | [CH2]C(CC=C)C(F)(F)F + [H] | 4.450 |

### Clc1ccc(C2CC2)o1

| bond | radicals formed | bond dissociation enthalpy (eV) |
| --- | --- | --- |
| C-Cl | [Cl] + [c]1ccc(C2CC2)o1 | 4.378 |
| C-C | Clc1cc[c]o1 + [CH]1CC1 | 5.300 |
| C-H | Clc1[c]cc(C2CC2)o1 + [H] | 5.246 |
| C-H | Clc1c[c]c(C2CC2)o1 + [H] | 5.189 |
| C-H | Clc1ccc([C]2CC2)o1 + [H] | 4.142 |
| C-H | Clc1ccc(C2[CH]C2)o1 + [H] | 4.735 |

### CSc1cccc(C(=O)NCCl)c1

| bond | radicals formed | bond dissociation enthalpy (eV) |
| --- | --- | --- |
| C-S | [CH3] + O=C(NCCl)c1cccc([S])c1 | 2.969 |
| C-S | C[S] + O=C(NCCl)c1c[c]ccc1 | 3.779 |
| C-C | CSc1c[c]ccc1 + O=[C]NCCl | 4.445 |
| C-N | CSc1cccc([C]=O)c1 + [NH]CCl | 4.145 |
| C-N | CSc1cccc(C([NH])=O)c1 + [CH2]Cl | 4.038 |
| C-Cl | [CH2]NC(=O)c1cccc(SC)c1 + [Cl] | 3.361 |
| C-H | [CH2]Sc1cccc(C(=O)NCCl)c1 + [H] | 4.103 |
| C-H | CSc1[c]ccc(C(=O)NCCl)c1 + [H] | 4.902 |
| C-H | CSc1c[c]cc(C(=O)NCCl)c1 + [H] | 4.900 |
| C-H | CSc1cc[c]c(C(=O)NCCl)c1 + [H] | 4.828 |
| N-H | CSc1cccc(C(=O)[N]CCl)c1 + [H] | 4.696 |
| C-H | CSc1cccc(C(=O)N[CH]Cl)c1 + [H] | 4.089 |
| C-H | CSc1[c]c(C(=O)NCCl)ccc1 + [H] | 4.846 |

### CS(=O)(=O)c1ccc([N+](=O)[O-])nn1

| bond | radicals formed | bond dissociation enthalpy (eV) |
| --- | --- | --- |
| C-S | [CH3] + O=[N+]([O-])c1ccc([S](=O)=O)nn1 | 3.264 |
| C-S | C[S](=O)=O + O=[N+]([O-])c1cc[c]nn1 | 3.299 |
| C-H | [CH2]S(=O)(=O)c1ccc([N+](=O)[O-])nn1 + [H] | 4.555 |
| C-H | CS(=O)(=O)c1[c]cc([N+](=O)[O-])nn1 + [H] | 5.003 |
| C-H | CS(=O)(=O)c1c[c]c([N+](=O)[O-])nn1 + [H] | 4.978 |
| C-N | CS(=O)(=O)c1cc[c]nn1 + O=[N+][O-] | 2.752 |

### COC=CCNC(C)=O

| bond | radicals formed | bond dissociation enthalpy (eV) |
| --- | --- | --- |
| C-O | [CH3] + CC(=O)NCC=C[O] | 2.628 |
| C-O | C[O] + [CH]=CCNC(C)=O | 4.372 |
| C-C | [CH]=COC + [CH2]NC(C)=O | 4.130 |
| C-N | [CH2]C=COC + CC([NH])=O | 3.493 |
| C-N | COC=CC[NH] + C[C]=O | 4.212 |
| C-C | COC=CCN[C]=O + [CH3] | 3.807 |
| C-H | [CH2]OC=CCNC(C)=O + [H] | 4.268 |
| C-H | CO[C]=CCNC(C)=O + [H] | 4.704 |
| C-H | COC=[C]CNC(C)=O + [H] | 4.811 |
| C-H | COC=C[CH]NC(C)=O + [H] | 3.547 |
| N-H | COC=CC[N]C(C)=O + [H] | 4.676 |
| C-H | [CH2]C(=O)NCC=COC + [H] | 4.268 |

### O=C(O)CCC(=O)CO

| bond | radicals formed | bond dissociation enthalpy (eV) |
| --- | --- | --- |
| C-O | O=[C]CCC(=O)CO + [OH] | 4.792 |
| C-C | O=[C]O + [CH2]CC(=O)CO | 4.093 |
| C-C | [CH2]C(=O)O + [CH2]C(=O)CO | 3.550 |
| C-C | [CH2]CC(=O)O + O=[C]CO | 3.820 |
| C-C | O=[C]CCC(=O)O + [CH2]O | 3.641 |
| C-O | [CH2]C(=O)CCC(=O)O + [OH] | 3.921 |
| O-H | [O]C(=O)CCC(=O)CO + [H] | 4.818 |
| C-H | O=C(O)[CH]CC(=O)CO + [H] | 4.174 |
| C-H | O=C(O)C[CH]C(=O)CO + [H] | 4.063 |
| C-H | O=C(O)CCC(=O)[CH]O + [H] | 3.529 |
| O-H | [O]CC(=O)CCC(=O)O + [H] | 4.664 |

### O=[N+]([O-])c1ccc(Cc2ccccc2)nc1

| bond | radicals formed | bond dissociation enthalpy (eV) |
| --- | --- | --- |
| C-C | O=[N+]([O-])c1cc[c]nc1 + [CH2]c1ccccc1 | 3.856 |
| C-C | [CH2]c1ccc([N+](=O)[O-])cn1 + [c]1ccccc1 | 3.968 |
| C-H | O=[N+]([O-])c1[c]cc(Cc2ccccc2)nc1 + [H] | 4.991 |
| C-H | O=[N+]([O-])c1c[c]c(Cc2ccccc2)nc1 + [H] | 4.926 |
| C-H | O=[N+]([O-])c1ccc([CH]c2ccccc2)nc1 + [H] | 3.519 |
| C-H | O=[N+]([O-])c1ccc(Cc2[c]cccc2)nc1 + [H] | 4.879 |
| C-H | O=[N+]([O-])c1ccc(Cc2c[c]ccc2)nc1 + [H] | 4.885 |
| C-H | O=[N+]([O-])c1ccc(Cc2cc[c]cc2)nc1 + [H] | 4.901 |
| C-H | O=[N+]([O-])c1[c]nc(Cc2ccccc2)cc1 + [H] | 4.734 |
| C-N | O=[N+][O-] + [c]1ccc(Cc2ccccc2)nc1 | 3.155 |